**Spiral of single atoms of B and N, B16N12, calculated**

Start (Å):
B (-1.40, -0.09, 0.03); N (-1.01, -1.37, -0.00); B (-0.01, -2.00, 0.05); N (1.51, -1.80, -0.04); N (2.42, -0.71, -0.02); B (2.66, 0.57, 0.03); B (2.29, 1.81, 0.12); B (1.28, 2.79, 0.02); N (0.06, 3.30, 0.03); B (-1.36, 3.17, 0.04); B (-2.63, 2.61, -0.05); N (-3.44, 1.64, 0.00); B (-3.95, 0.21, 0.18); B (-3.97, -0.99, 0.05); N (-3.52, -2.46, -0.04); N (-2.74, -3.40, -0.02); N (-1.46, -4.16, 0.09); B (-0.11, -4.54, -0.03); B (1.26, -4.63, -0.08); B (2.48, -4.19, 0.06); B (3.63, -3.38, 0.02); B (4.63, -2.36, -0.00); N (5.15, -1.13, 0.03); N (5.25, 0.31, 0.05); N (5.10, 1.69, 0.08); B (4.67, 2.94, 0.06); B (3.98, 4.05, -0.03); N (3.01, 5.00, 0.13)

Relaxed: B16N12
Energy released: 2980 kJ/mol, ±2%

Heated to 2200 K, 1.5 ps at each temperature: B16N10 and N2

**Table of single atoms of O and Si, Si18O4**

Start (Å):
Si (-3.43, -2.28, 0.02); Si (-1.85, -2.32, 0.04); Si (-0.24, -2.38, 0.06); Si (1.55, -2.47, 0.03); Si (3.25, -2.35, 0.07); Si (3.62, -0.99, -0.03); Si (3.55, 0.71, -0.03); Si (3.47, 2.33, 0.06); Si (1.89, 2.39, -0.05); Si (0.22, 2.53, 0.12); Si (-1.55, 2.43, 0.01); Si (-3.33, 2.43, 0.00); Si (-3.60, 1.11, 0.09); Si (-3.76, -0.63, -0.01); O (-3.61, -2.37, -1.82); O (-3.62, -2.46, -3.61); Si (-3.64, 2.32, -1.71); Si (-3.66, 2.43, -3.62); O (3.73, -2.52, -1.84); O (3.61, -2.39, -3.74); Si (3.68, 2.36, -1.88); Si (3.58, 2.49, -3.55)

Relaxed: Si18O4
Energy released: 2602 kcal/mol, ±2%

Relaxed positions (Å):
Si (-3.35, -1.12, -1.31); Si (-1.43, -0.53, -2.41); Si (0.63, -0.87, -3.58); Si (1.46, -2.51, -2.02); Si (3.74, -2.78, -1.89); Si (2.70, -1.73, -0.10); Si (1.80, -0.67, 1.83); Si (1.99, 1.68, 1.73); Si (0.21, 0.28, 0.35); Si (0.29, 2.67, 0.16); Si (-1.00, 3.62, -1.69); Si (-2.69, 4.88, -0.54); Si (-2.14, 2.74, 0.40); Si (-2.17, 0.30, 0.09); O (-4.92, -1.49, -1.64); O (-3.96, -2.60, -0.96); Si (-3.81, 3.13, -1.59); Si (-2.10, 1.60, -2.05); O (5.19, -2.73, -2.65); O (4.69, -4.11, -1.96); Si (3.23, 0.67, -0.01); Si (1.50, -0.06, -1.56)

**Wheel of single atoms of Be and O, Be13O14**

Start (Å):
O 4.83 0.02 -0.02
Be 4.49 1.65 -0.00
O 3.56 2.98 0.12
Be 2.44 4.18 0.03
O 0.82 4.44 -0.08
Be -0.72 4.63 0.06
O -2.41 4.07 0.09
Be -3.53 3.01 0.04
O -4.50 1.61 0.00
Be -4.70 -0.04 0.03
O -4.40 -1.64 0.08
Be -3.68 -2.99 -0.09
O -2.56 -4.13 0.01
Be -0.81 -4.59 0.08
O 0.76 -4.55 0.06
Be 2.42 -4.24 0.12
O 3.59 -3.04 -0.04
Be 4.45 -1.50 0.01
O -3.15 0.09 0.03
Be -1.63 0.02 0.05
O 0.02 -0.03 0.00
Be 1.57 -0.11 0.00
O 3.17 0.02 0.03
Be 0.01 -3.25 -0.01
O 0.01 -1.65 -0.09
Be 0.15 1.65 -0.02
O 0.02 3.25 0.04

Relaxed: Be13O14
Energy released: 3570 kJ/mol, ±2%

Relaxed positions (Å):
O 4.30 0.21 0.08
Be 3.02 0.97 -0.55
O 2.19 2.18 -0.41
Be 1.72 3.54 0.20
O 2.42 4.66 0.90
Be -1.19 3.61 0.34
O -2.52 3.52 0.77
Be -3.29 2.32 1.03
O -3.82 1.04 1.22
Be -3.47 -0.36 0.90
O -3.70 -1.80 1.30
Be -2.71 -2.09 0.28
O -1.73 -3.34 -0.01
Be -0.81 -4.00 0.88
O 0.59 -3.72 0.52
Be 1.95 -3.17 0.60
O 3.10 -2.39 0.52
Be 3.37 -1.12 -0.15
O -2.27 -0.71 -0.33
Be -1.01 -0.40 -0.98
O 0.04 0.74 -1.22
Be 1.02 -0.45 -1.42
O 2.52 -0.35 -1.21
Be -0.38 -2.80 -0.59
O 0.05 -1.63 -1.33
Be 0.66 2.00 -0.70
O 0.17 3.35 -0.11